**Reaction thermochemistry, computed (isolated molecules, 298.15 K, from a machine-learned potential, ±3 kJ/mol)**

{"reaction": "N#CC1COC(c2ccccc2)C1 + ClCl ⇌ N#CC1(Cl)COC(c2ccccc2)C1 + Cl", "delta_h_kj_per_mol": -106.4, "gibbs_energy_of_reaction_kj_per_mol": -102.9, "log10_k": 18.0}
{"reaction": "N#CC1COC(c2ccccc2)C1 + C ⇌ C#N + CC1COC(c2ccccc2)C1", "delta_h_kj_per_mol": 33.6, "gibbs_energy_of_reaction_kj_per_mol": 32.4, "log10_k": -5.7}
{"reaction": "N#CC1COC(c2ccccc2)C1 + O[N+](=O)[O-] ⇌ N#CC1COC(c2ccccc2[N+](=O)[O-])C1 + O", "delta_h_kj_per_mol": -121.9, "gibbs_energy_of_reaction_kj_per_mol": -111.8, "log10_k": 19.6}
{"reaction": "N#CC1COC(c2ccccc2)C1 + ClCl ⇌ N#CC1COC(Cl)(c2ccccc2)C1 + Cl", "delta_h_kj_per_mol": -142.7, "gibbs_energy_of_reaction_kj_per_mol": -139.0, "log10_k": 24.4}
{"reaction": "N#CC1COC(c2ccccc2)C1 + ClCl ⇌ N#CC1COC(c2ccccc2Cl)C1 + Cl", "delta_h_kj_per_mol": -124.5, "gibbs_energy_of_reaction_kj_per_mol": -119.3, "log10_k": 20.9}
{"reaction": "N#CC1COC(c2ccccc2)C1 + ClCl ⇌ N#CC1COC(c2ccc(Cl)cc2)C1 + Cl", "delta_h_kj_per_mol": -121.9, "gibbs_energy_of_reaction_kj_per_mol": -119.3, "log10_k": 20.9}
{"reaction": "N#CC1COC(c2ccccc2)C1 + O ⇌ NC(=O)C1COC(c2ccccc2)C1", "delta_h_kj_per_mol": -79.0, "gibbs_energy_of_reaction_kj_per_mol": -29.0, "log10_k": 5.1}
{"reaction": "N#CC1COC(c2ccccc2)C1 + O[N+](=O)[O-] ⇌ N#CC1COC(c2cccc([N+](=O)[O-])c2)C1 + O", "delta_h_kj_per_mol": -125.8, "gibbs_energy_of_reaction_kj_per_mol": -118.5, "log10_k": 20.8}
{"reaction": "C=C(CCl)COC=CCl + C=CC=C ⇌ C=C(CCl)COC1CC=CCC1Cl", "delta_h_kj_per_mol": -178.4, "gibbs_energy_of_reaction_kj_per_mol": -114.2, "log10_k": 20.0}
{"reaction": "C=C(CCl)COC=CCl + C ⇌ C=CCCl + CCOC=CCl", "delta_h_kj_per_mol": 20.0, "gibbs_energy_of_reaction_kj_per_mol": 9.7, "log10_k": -1.7}
{"reaction": "C=C(CCl)COC=CCl + [H][H] ⇌ C=C(CCl)COCCCl", "delta_h_kj_per_mol": -119.7, "gibbs_energy_of_reaction_kj_per_mol": -82.8, "log10_k": 14.5}
{"reaction": "C=C(CCl)COC=CCl + BrBr ⇌ C=C(CCl)COC(Br)C(Cl)Br", "delta_h_kj_per_mol": -107.4, "gibbs_energy_of_reaction_kj_per_mol": -57.3, "log10_k": 10.0}
{"reaction": "C=C(CCl)COC=CCl + O ⇌ OCC(CCl)COC=CCl", "delta_h_kj_per_mol": -35.9, "gibbs_energy_of_reaction_kj_per_mol": 9.0, "log10_k": -1.6}
{"reaction": "C=C(CCl)COC=CCl + O ⇌ CC(O)(CCl)COC=CCl", "delta_h_kj_per_mol": -62.3, "gibbs_energy_of_reaction_kj_per_mol": -13.5, "log10_k": 2.4}
{"reaction": "C=C(CCl)COC=CCl + Br ⇌ ClC=COCC(CCl)CBr", "delta_h_kj_per_mol": -68.8, "gibbs_energy_of_reaction_kj_per_mol": -23.8, "log10_k": 4.2}
{"reaction": "C=C(CCl)COC=CCl + C=CC=C ⇌ ClC=COCC1(CCl)CC=CCC1", "delta_h_kj_per_mol": -173.8, "gibbs_energy_of_reaction_kj_per_mol": -108.6, "log10_k": 19.0}
{"reaction": "CP(C)CN=C=S + ClCl ⇌ CP(C)C(Cl)N=C=S + Cl", "delta_h_kj_per_mol": -109.4, "gibbs_energy_of_reaction_kj_per_mol": -105.9, "log10_k": 18.6}
{"reaction": "CP(C)CN=C=S + ClCl ⇌ CP(CCl)CN=C=S + Cl", "delta_h_kj_per_mol": -106.3, "gibbs_energy_of_reaction_kj_per_mol": -103.5, "log10_k": 18.1}
{"reaction": "SCNc1cccc(-c2ccccc2)c1 + ClCl ⇌ SCNc1cccc(-c2ccccc2Cl)c1 + Cl", "delta_h_kj_per_mol": -119.3, "gibbs_energy_of_reaction_kj_per_mol": -116.0, "log10_k": 20.3}
{"reaction": "SCNc1cccc(-c2ccccc2)c1 + O[N+](=O)[O-] ⇌ O=[N+]([O-])c1cc(NCS)cc(-c2ccccc2)c1 + O", "delta_h_kj_per_mol": -129.0, "gibbs_energy_of_reaction_kj_per_mol": -123.0, "log10_k": 21.6}
{"reaction": "SCNc1cccc(-c2ccccc2)c1 + ClCl ⇌ SCNc1cc(Cl)cc(-c2ccccc2)c1 + Cl", "delta_h_kj_per_mol": -123.8, "gibbs_energy_of_reaction_kj_per_mol": -121.4, "log10_k": 21.3}
{"reaction": "SCNc1cccc(-c2ccccc2)c1 + O[N+](=O)[O-] ⇌ O=[N+]([O-])c1ccc(-c2ccccc2)cc1NCS + O", "delta_h_kj_per_mol": -133.4, "gibbs_energy_of_reaction_kj_per_mol": -126.9, "log10_k": 22.2}
{"reaction": "SCNc1cccc(-c2ccccc2)c1 + ClCl ⇌ SC(Cl)Nc1cccc(-c2ccccc2)c1 + Cl", "delta_h_kj_per_mol": -122.2, "gibbs_energy_of_reaction_kj_per_mol": -120.0, "log10_k": 21.0}